Reaction enthalpies from bond strengths (calculated, gas phase, 298.15 K, bond dissociation enthalpies in kJ/mol, ±2 kJ/mol)

COC(=O)OCc1ccncc1 + hydrogen bromide, Br -> COC(=O)OCBr + pyridine, c1ccncc1; broken C-C in COC(=O)OCc1ccncc1 423.6, Br-H in hydrogen bromide, Br 364.7; formed C-Br in COC(=O)OCBr 285.7, C-H in pyridine, c1ccncc1 468.2; ΔH 788.3 - 753.9 = 34.4 kJ/mol

OCc1cccc(Cl)n1 + chloromethane, CCl -> COCc1cccc(Cl)n1 + hydrogen chloride, Cl; broken O-H in OCc1cccc(Cl)n1 443.8, C-Cl in chloromethane, CCl 349.7; formed O-C in COCc1cccc(Cl)n1 350.0, H-Cl in hydrogen chloride, Cl 431.1; ΔH 793.5 - 781.1 = 12.4 kJ/mol